# Heats of reaction, calculated (gas phase, 298.15 K, ±0.7 kcal/mol)

reaction	reaction enthalpy (kcal/mol)
COCc1c[nH]c2ccccc12 + ClCl (chlorine) -> COC(Cl)c1c[nH]c2ccccc12 + Cl (hydrogen chloride)	-33.7
COCc1c[nH]c2ccccc12 + ClCl (chlorine) -> ClCOCc1c[nH]c2ccccc12 + Cl (hydrogen chloride)	-33.8
COCc1c[nH]c2ccccc12 + O[N+](=O)[O-] (nitric acid) -> COCc1c[nH]c2cccc([N+](=O)[O-])c12 + O (water)	-29.2
COCc1c[nH]c2ccccc12 + O[N+](=O)[O-] (nitric acid) -> COCc1c[nH]c2cc([N+](=O)[O-])ccc12 + O (water)	-32.1
COCc1c[nH]c2ccccc12 + ClCl (chlorine) -> COCc1c[nH]c2c(Cl)cccc12 + Cl (hydrogen chloride)	-30.6
COCc1c[nH]c2ccccc12 + ClCl (chlorine) -> COCc1c[nH]c2cccc(Cl)c12 + Cl (hydrogen chloride)	-29.4
COCc1c[nH]c2ccccc12 + C (methane) -> COC (dimethyl ether) + Cc1c[nH]c2ccccc12	4.9
C=Cc1ccnc(S(C)(=O)=O)c1 + C (methane) -> C=C (ethylene) + Cc1ccnc(S(C)(=O)=O)c1	6.3
C=Cc1ccnc(S(C)(=O)=O)c1 + O (water) -> CC(O)c1ccnc(S(C)(=O)=O)c1	-9.9
C=Cc1ccnc(S(C)(=O)=O)c1 + BrBr (bromine) -> CS(=O)(=O)c1cc(C(Br)CBr)ccn1	-25.1
C=Cc1ccnc(S(C)(=O)=O)c1 + Cl (hydrogen chloride) -> CS(=O)(=O)c1cc(CCCl)ccn1	-12.8
C=Cc1ccnc(S(C)(=O)=O)c1 + O (water) -> CS(=O)(=O)c1cc(CCO)ccn1	-7.4
C=Cc1ccnc(S(C)(=O)=O)c1 + Br (hydrogen bromide) -> CC(Br)c1ccnc(S(C)(=O)=O)c1	-15.6
C=Cc1ccnc(S(C)(=O)=O)c1 + ClCl (chlorine) -> C=Cc1cc(S(C)(=O)=O)ncc1Cl + Cl (hydrogen chloride)	-27.5
C=Cc1ccnc(S(C)(=O)=O)c1 + O[N+](=O)[O-] (nitric acid) -> C=Cc1cc([N+](=O)[O-])nc(S(C)(=O)=O)c1 + O (water)	-27.0
CS(=O)(=O)c1cccc(CN)c1 + ClCl (chlorine) -> CS(=O)(=O)c1cc(Cl)cc(CN)c1 + Cl (hydrogen chloride)	-28.6
CS(=O)(=O)c1cccc(CN)c1 + ClCl (chlorine) -> CS(=O)(=O)c1cccc(C(N)Cl)c1 + Cl (hydrogen chloride)	-33.4
CS(=O)(=O)c1cccc(CN)c1 + ClCl (chlorine) -> NCc1cccc(S(=O)(=O)CCl)c1 + Cl (hydrogen chloride)	-23.3
CS(=O)(=O)c1cccc(CN)c1 + O[N+](=O)[O-] (nitric acid) -> CS(=O)(=O)c1cc(CN)ccc1[N+](=O)[O-] + O (water)	-23.3
CS(=O)(=O)c1cccc(CN)c1 + C (methane) -> CN (methylamine) + Cc1cccc(S(C)(=O)=O)c1	4.2
CS(=O)(=O)c1cccc(CN)c1 + ClCl (chlorine) -> CS(=O)(=O)c1cccc(CN)c1Cl + Cl (hydrogen chloride)	-25.6
CS(=O)(=O)c1cccc(CN)c1 + O[N+](=O)[O-] (nitric acid) -> CS(=O)(=O)c1cccc(CN)c1[N+](=O)[O-] + O (water)	-23.1
COC1CCCC1S + ClCl (chlorine) -> COC1CCC(Cl)C1S + Cl (hydrogen chloride)	-31.0
COC1CCCC1S + ClCl (chlorine) -> COC1CC(Cl)CC1S + Cl (hydrogen chloride)	-31.0
C=C=CCCO + Cl (hydrogen chloride) -> C=CC(Cl)CCO	-25.8
C=C=CCCO + ClCl (chlorine) -> C=C=CC(Cl)CO + Cl (hydrogen chloride)	-31.6
C=C=CCCO + Cl (hydrogen chloride) -> CC(Cl)=CCCO	-29.3
C=C=CCCO + C=CC=C (1,3-butadiene) -> C=C1CC=CCC1CCO	-51.3
C=C=CCCO + C=CC=C (1,3-butadiene) -> OCCC=C1CC=CCC1	-52.3
C=C=CCCO + Br (hydrogen bromide) -> C=CC(Br)CCO	-28.5
C=C=CCCO + O (water) -> C=C(O)CCCO	-27.4
C=C=CCCO + BrBr (bromine) -> C=C(Br)C(Br)CCO	-39.5
C=Cc1ccc(OC(C)=O)s1 + Cl (hydrogen chloride) -> CC(=O)Oc1ccc(C(C)Cl)s1	-12.6
C=Cc1ccc(OC(C)=O)s1 + C=CC=C (1,3-butadiene) -> CC(=O)Oc1ccc(C2CC=CCC2)s1	-36.9
C=Cc1ccc(OC(C)=O)s1 + O[N+](=O)[O-] (nitric acid) -> C=Cc1cc([N+](=O)[O-])c(OC(C)=O)s1 + O (water)	-28.0
C=Cc1ccc(OC(C)=O)s1 + ClCl (chlorine) -> C=Cc1cc(Cl)c(OC(C)=O)s1 + Cl (hydrogen chloride)	-27.4
C=Cc1ccc(OC(C)=O)s1 + BrBr (bromine) -> CC(=O)Oc1ccc(C(Br)CBr)s1	-24.9
C=Cc1ccc(OC(C)=O)s1 + Br (hydrogen bromide) -> CC(=O)Oc1ccc(CCBr)s1	-13.5
C=Cc1ccc(OC(C)=O)s1 + ClCl (chlorine) -> C=Cc1ccc(OC(=O)CCl)s1 + Cl (hydrogen chloride)	-22.4
C=Cc1ccc(OC(C)=O)s1 + Cl (hydrogen chloride) -> CC(=O)Oc1ccc(CCCl)s1	-11.3